Computed bonds broken and formed (isolated molecules, 298.15 K, bond dissociation enthalpies in kcal/mol, ±0.6 kcal/mol)

C=Cc1ccc2ccc(NC(C)=O)cc2n1 + CCl (chloromethane) → CNC(C)=O (N-methylacetamide) + C=Cc1ccc2ccc(Cl)cc2n1; broken N-C in C=Cc1ccc2ccc(NC(C)=O)cc2n1 110.0, C-Cl in CCl (chloromethane) 83.6; formed N-C in CNC(C)=O (N-methylacetamide) 94.3, C-Cl in C=Cc1ccc2ccc(Cl)cc2n1 96.8; ΔH 193.6 - 191.1 = 2.5 kcal/mol

CC(C)(C)c1ccc2cc([N+](=O)[O-])oc2c1 + Cl (hydrogen chloride) → CC(C)(C)c1ccc2c(Cl)c([N+](=O)[O-])oc2c1 + [H][H] (hydrogen); broken C-H in CC(C)(C)c1ccc2cc([N+](=O)[O-])oc2c1 122.0, Cl-H in Cl (hydrogen chloride) 103.0; formed C-Cl in CC(C)(C)c1ccc2c(Cl)c([N+](=O)[O-])oc2c1 100.4, H-H in [H][H] (hydrogen) 104.1; ΔH 225.0 - 204.5 = 20.5 kcal/mol